Relaxed molecules, calculated positions (Å). Atoms in no particular order

atom  x (Å)   y (Å)   z (Å)
F1    1.261   1.356   3.150
F2    -0.215  0.380   4.406
F3    0.550   0.103   -3.766
O4    -0.605  -0.986  -2.208
C5    -0.015  -0.395  -1.119
N6    -0.741  0.569   2.231
C7    -0.083  0.393   1.153
C8    0.173   -1.091  -3.313
H9    -0.516  2.150   3.552
H10   0.961   0.690   1.056
H11   1.018   -0.100  -1.235
H12   -1.744  -0.534  0.078
C13   -0.714  -0.222  0.002
F14   -0.529  -1.701  -4.239
C15   -0.080  1.178   3.328
F16   1.282   -1.789  -3.074

Bonds of each atom but hydrogen, with their lengths:
F1: C15 1.364
F2: C15 1.348
F3: C8 1.332
O4: C5 1.372, C8 1.355
C5: O4 1.372, H11 1.081, C13 1.332
N6: C7 1.275, C15 1.418
C7: N6 1.275, H10 1.090, C13 1.450
C8: F3 1.332, O4 1.355, F14 1.312, F16 1.332
C13: C5 1.332, C7 1.450, H12 1.079
F14: C8 1.312
C15: F1 1.364, F2 1.348, N6 1.418, H9 1.089
F16: C8 1.332

Double bonds: C5=C13, N6=C7

SMILES: FC(F)/N=C/C=C/OC(F)(F)F

Atoms in the order of the SMILES: F2, C15, F1, N6, C7, C13, C5, O4, C8, F16, F3, F14

---

atom  x (Å)   y (Å)   z (Å)
H1    1.691   0.478   1.583
O2    1.648   0.906   0.720
C3    -1.275  1.454   1.408
H4    2.945   -0.225  -1.108
H5    -2.270  3.844   1.071
C6    0.539   0.326   0.062
H7    -1.095  -1.738  -1.014
O8    0.008   -0.442  2.254
H9    1.785   0.270   -2.343
C10   2.076   -0.545  -1.678
H11   0.038   -2.165  -2.281
C12   -0.263  -1.360  -1.610
H13   -1.942  1.311   2.269
H14   0.204   1.070   -0.668
C15   0.925   -0.928  -0.748
H16   -0.512  2.172   1.725
O17   -2.598  3.370   0.308
B18   -2.166  2.080   0.252
H19   -0.619  -0.533  -2.232
C20   1.361   -2.086  0.146
H21   2.357   -1.400  -2.295
H22   -0.492  -0.152  3.019
H23   2.202   -1.797  0.777
H24   -2.275  0.489   -0.885
H25   1.681   -2.925  -0.473
O26   -2.590  1.391   -0.843
C27   -0.592  0.136   1.089
H28   -1.328  -0.577  0.704
H29   0.555   -2.425  0.794

Bonds of each atom but hydrogen, with their lengths:
O2: H1 0.964, C6 1.414
C3: H13 1.098, H16 1.095, B18 1.588, C27 1.518
C6: O2 1.414, H14 1.095, C15 1.542, C27 1.539
O8: H22 0.959, C27 1.432
C10: H4 1.087, H9 1.091, C15 1.529, H21 1.091
C12: H7 1.091, H11 1.090, C15 1.530, H19 1.094
C15: C6 1.542, C10 1.529, C12 1.530, C20 1.527
O17: H5 0.956, B18 1.362
B18: C3 1.588, O17 1.362, O26 1.361
C20: C15 1.527, H23 1.090, H25 1.091, H29 1.088
O26: B18 1.361, H24 0.956
C27: C3 1.518, C6 1.539, O8 1.432, H28 1.095

SMILES: CC(C)(C)[C@H](O)[C@@H](O)CB(O)O

Atoms in the order of the SMILES: C20, C15, C10, C12, C6, O2, C27, O8, C3, B18, O26, O17

---

atom  x (Å)   y (Å)   z (Å)
N1    -2.961  -0.312  -2.627
H2    3.332   0.843   0.772
H3    -1.722  -1.848  -3.205
H4    -0.356  1.375   1.082
C5    -3.133  0.672   -1.744
C6    -0.169  0.452   0.540
H7    -0.043  -1.499  -1.446
H8    1.498   0.980   2.485
C9    1.782   0.025   2.040
H10   -4.024  1.273   -1.869
C11   0.852   -0.322  0.921
C12   -2.247  0.946   -0.709
C13   3.221   0.121   1.580
H14   3.883   0.387   2.403
C15   -1.103  0.165   -0.555
F16   3.636   -1.113  1.093
H17   1.728   -0.735  2.822
H18   -2.447  1.763   -0.028
C19   -0.915  -0.862  -1.483
C20   -1.858  -1.055  -2.480
H21   1.048   -1.256  0.409

Bonds of each atom but hydrogen, with their lengths:
N1: C5 1.333, C20 1.338
C5: N1 1.333, H10 1.082, C12 1.390
C6: H4 1.087, C11 1.337, C15 1.468
C9: H8 1.091, C11 1.496, C13 1.514, H17 1.092
C11: C6 1.337, C9 1.496, H21 1.083
C12: C5 1.390, C15 1.394, H18 1.082
C13: H2 1.089, C9 1.514, H14 1.089, F16 1.390
C15: C6 1.468, C12 1.394, C19 1.397
F16: C13 1.390
C19: H7 1.081, C15 1.397, C20 1.386
C20: N1 1.338, H3 1.083, C19 1.386

Double bond: C6=C11
Aromatic bonds: N1:C5, N1:C20, C5:C12, C12:C15, C15:C19, C19:C20

SMILES: FCC/C=C/c1ccncc1

Atoms in the order of the SMILES: F16, C13, C9, C11, C6, C15, C19, C20, N1, C5, C12

---

atom  x (Å)   y (Å)   z (Å)
O1    -2.841  -1.673  1.631
H2    1.350   -1.163  -0.705
H3    1.677   3.380   1.199
C4    2.641   0.325   0.121
C5    2.756   1.602   0.661
C6    -2.140  -1.987  -1.470
H7    4.122   2.143   2.220
H8    -4.043  -2.841  -0.985
H9    -3.530  -0.138  -0.434
H10   4.901   1.506   0.775
C11   1.410   -0.163  -0.304
H12   4.244   3.146   0.782
H13   3.522   -0.296  0.029
C14   0.372   1.904   0.374
C15   -1.076  0.139   -0.581
C16   4.082   2.128   1.132
C17   -1.151  -1.084  -1.427
O18   -2.726  -3.700  0.855
C19   0.265   0.624   -0.182
N20   -2.964  -2.506  0.757
O21   -2.080  0.755   -0.247
H22   -0.304  -1.251  -2.080
C23   1.603   2.385   0.780
C24   -3.408  -2.027  -0.648
H25   -0.522  2.501   0.475
O26   -4.140  -0.888  -0.579
H27   -2.018  -2.822  -2.148

Bonds of each atom but hydrogen, with their lengths:
O1: N20 1.214
C4: C5 1.391, C11 1.391, H13 1.082
C5: C4 1.391, C16 1.502, C23 1.399
C6: C17 1.340, C24 1.512, H27 1.082
C11: H2 1.079, C4 1.391, C19 1.395
C14: C19 1.400, C23 1.383, H25 1.080
C15: C17 1.489, C19 1.481, O21 1.224
C16: C5 1.502, H7 1.089, H10 1.089, H12 1.089
C17: C6 1.340, C15 1.489, H22 1.082
O18: N20 1.221
C19: C11 1.395, C14 1.400, C15 1.481
N20: O1 1.214, O18 1.221, C24 1.549
O21: C15 1.224
C23: H3 1.082, C5 1.399, C14 1.383
C24: C6 1.512, H8 1.086, N20 1.549, O26 1.356
O26: H9 0.978, C24 1.356

Double bonds: O1=N20, C6=C17, C15=O21
Aromatic bonds: C4:C5, C4:C11, C5:C23, C11:C19, C14:C19, C14:C23

SMILES: Cc1ccc(C(=O)/C=C\[C@H](O)[N+](=O)[O-])cc1

Atoms in the order of the SMILES: C16, C5, C23, C14, C19, C15, O21, C17, C6, C24, O26, N20, O1, O18, C11, C4

---

atom  x (Å)   y (Å)   z (Å)
C1    1.814   -1.905  -0.764
C2    0.615   -1.158  -0.267
C3    -0.540  1.026   0.228
O4    -1.604  0.664   0.671
H5    2.204   -2.553  0.020
C6    -1.213  3.239   0.530
H7    -1.431  3.087   1.584
C8    -0.521  -2.026  0.196
F9    -0.893  -2.842  -0.831
O10   -0.204  2.319   0.096
C11   0.579   0.179   -0.244
H12   1.440   0.731   -0.595
F13   -0.070  -2.839  1.194
H14   -1.391  -1.489  0.549
H15   -0.796  4.225   0.362
H16   -2.123  3.099   -0.046
H17   1.539   -2.543  -1.604
H18   2.594   -1.218  -1.078

Bonds of each atom but hydrogen, with their lengths:
C1: C2 1.498, H5 1.089, H17 1.090, H18 1.086
C2: C1 1.498, C8 1.503, C11 1.338
C3: O4 1.208, O10 1.342, C11 1.481
O4: C3 1.208
C6: H7 1.087, O10 1.433, H15 1.084, H16 1.086
C8: C2 1.503, F9 1.363, F13 1.364, H14 1.082
F9: C8 1.363
O10: C3 1.342, C6 1.433
C11: C2 1.338, C3 1.481, H12 1.081
F13: C8 1.364

Double bonds: C2=C11, C3=O4

SMILES: COC(=O)/C=C(/C)C(F)F

Atoms in the order of the SMILES: C6, O10, C3, O4, C11, C2, C1, C8, F13, F9

---

atom  x (Å)   y (Å)   z (Å)
O1    1.080   0.235   -0.854
F2    -2.070  -3.612  -1.335
H3    2.514   1.122   2.520
H4    1.979   2.378   -0.214
O5    0.456   1.510   0.897
O6    -2.662  -1.603  -0.588
C7    -2.925  -2.603  -1.466
F8    -2.856  -2.185  -2.727
C9    2.789   1.355   1.496
Cl10  4.299   2.296   1.543
H11   -1.732  0.312   0.905
F12   -4.142  -3.035  -1.223
H13   1.574   3.123   1.353
C14   -1.074  -0.049  0.131
C15   -1.426  -1.025  -0.700
C16   1.720   2.187   0.824
H17   2.984   0.443   0.942
C18   0.262   0.547   -0.025
H19   -0.774  -1.394  -1.479

Bonds of each atom but hydrogen, with their lengths:
O1: C18 1.206
F2: C7 1.329
O5: C16 1.436, C18 1.347
O6: C7 1.356, C15 1.369
C7: F2 1.329, O6 1.356, F8 1.330, F12 1.314
F8: C7 1.330
C9: H3 1.086, Cl10 1.780, C16 1.512, H17 1.085
Cl10: C9 1.780
F12: C7 1.314
C14: H11 1.078, C15 1.329, C18 1.471
C15: O6 1.369, C14 1.329, H19 1.081
C16: H4 1.087, O5 1.436, C9 1.512, H13 1.085
C18: O1 1.206, O5 1.347, C14 1.471

Double bonds: O1=C18, C14=C15

SMILES: O=C(/C=C/OC(F)(F)F)OCCCl

Atoms in the order of the SMILES: O1, C18, C14, C15, O6, C7, F12, F8, F2, O5, C16, C9, Cl10